# Heats of reaction (computed, isolated molecules, 298.15 K, ±0.6 kcal/mol)

{"reaction": "C=CC(=O)C(CN)=NO + O ⇌ C=CC(=O)C(=O)CN + NO", "type": "reverse of the oxime formation", "reaction_enthalpy_kcal_per_mol": 9.6}